Tautomers, calculated (isolated molecules, 298.15 K, from a machine-learned potential, ±2 kJ/mol)

| tautomer A | tautomer B | ΔH (A to B) (kJ/mol) | ΔG (A to B) (kJ/mol) | B at equilibrium (%) |
| --- | --- | --- | --- | --- |
| C=CCC=CC(=O)OC[N+](=O)[O-] | C=CCC=CC(=O)OC=[N+]([O-])O | 68.0 | 65.0 | <1 |
| CC(=O)NC1CC(N(C)C)C(=O)O1 | C=C(O)NC1CC(N(C)C)=C(O)O1 | 200.6 | 202.8 | <1 |
| CC(=O)NC1CC(N(C)C)C(=O)O1 | C=C(O)NC1CC(N(C)C)C(=O)O1 | 110.4 | 112.3 | <1 |
| CC(=O)NC1CC(N(C)C)C(=O)O1 | CC(=O)NC1CC(N(C)C)=C(O)O1 | 99.8 | 96.0 | <1 |
| CC(=O)NC1CC(N(C)C)C(=O)O1 | CC(O)=NC1CC(N(C)C)C(=O)O1 | 50.6 | 52.8 | <1 |
| COCNS(=O)(=O)c1cccc(NC(C)=O)c1 | COCNS(=O)(=O)c1cccc(N=C(C)O)c1 | 39.3 | 41.3 | <1 |
| COCNS(=O)(=O)c1cccc(NC(C)=O)c1 | C=C(O)Nc1cccc(S(=O)(=O)NCOC)c1 | 100.4 | 102.4 | <1 |